## Bonds broken and formed (computed, isolated molecules, 298.15 K, bond dissociation enthalpies in kcal/mol, machine-learned potential, ±0.5 kcal/mol)

C=NOC(=O)CCC(=O)O + F -> C=NF + O=C(O)CCC(=O)O: ΔH 9.4 kcal/mol
  broken: N-O in C=NOC(=O)CCC(=O)O 50.6, F-H in F 136.3
  formed: N-F in C=NF 66.8, O-H in O=C(O)CCC(=O)O 110.7

CC1CC(NO)N(C)CC1B(O)O + ClCl -> Cl + CC1CC(NO)N(CCl)CC1B(O)O: ΔH -29.6 kcal/mol
  broken: H-C in CC1CC(NO)N(C)CC1B(O)O 98.6, Cl-Cl in ClCl 57.8
  formed: H-Cl in Cl 103.0, C-Cl in CC1CC(NO)N(CCl)CC1B(O)O 83.0

O=CC1CCCC(Br)C1 + F -> O=CF + BrC1CCCCC1: ΔH -0.7 kcal/mol
  broken: C-C in O=CC1CCCC(Br)C1 82.6, F-H in F 136.3
  formed: C-F in O=CF 120.5, C-H in BrC1CCCCC1 99.1

CCCCC(=O)OC + F -> CCF + CCC(=O)OC: ΔH 10.3 kcal/mol
  broken: C-C in CCCCC(=O)OC 88.9, F-H in F 136.3
  formed: C-F in CCF 113.1, C-H in CCC(=O)OC 101.8